## Computed bond lengths and angles (isolated molecules, atoms numbered as in the SMILES, hydrogens last)

### O=[N+]([O-])C/C=C\[C@H]1CO1

bond,length (Å)
O1=N2,1.220
N2-O3,1.222
N2-C4,1.503
C4-C5,1.496
C5=C6,1.336
C6-C7,1.480
C7-C8,1.470
C8-O9,1.431
O9-C7,1.427
C4-H10,1.085
C4-H11,1.082
C5-H12,1.083
C6-H13,1.084
C7-H14,1.084
C8-H15,1.082
C8-H16,1.082

angle,value (degrees)
O1-N2-O3,125.3
O1-N2-C4,117.7
O3-N2-C4,117.0
N2-C4-C5,108.2
C4-C5-C6,126.5
C5-C6-C7,129.6
C6-C7-C8,122.2
C6-C7-O9,119.8
C8-C7-O9,59.2
C7-C8-O9,58.9
C8-O9-C7,61.9

### COC(=O)c1cc(C#N)oc1S

bond,length (Å)
C1-O2,1.435
O2-C3,1.336
C3=O4,1.214
C3-C5,1.459
C5:C6,1.429
C6:C7,1.354
C7-C8,1.415
C8#N9,1.159
C7:O10,1.376
O10:C11,1.346
C11-S12,1.726
C11:C5,1.374
C1-H13,1.083
C1-H14,1.086
C1-H15,1.086
C6-H16,1.075
S12-H17,1.346

angle,value (degrees)
C1-O2-C3,114.5
O2-C3-O4,123.5
O2-C3-C5,111.8
O4-C3-C5,124.7
C3-C5-C6,128.6
C3-C5-C11,125.3
C6-C5-C11,106.1
C5-C6-C7,106.0
C6-C7-C8,132.2
C6-C7-O10,110.7
C8-C7-O10,117.1
C7-C8-N9,178.9
C7-O10-C11,106.7
O10-C11-S12,116.0

### CP(C)C[C@H](Br)[N+](=O)[O-]

bond,length (Å)
C1-P2,1.836
P2-C3,1.836
P2-C4,1.862
C4-C5,1.506
C5-Br6,1.933
C5-N7,1.509
N7=O8,1.217
N7-O9,1.221
C1-H10,1.089
C1-H11,1.089
C1-H12,1.091
C3-H13,1.090
C3-H14,1.089
C3-H15,1.090
C4-H16,1.091
C4-H17,1.091
C5-H18,1.083

angle,value (degrees)
C1-P2-C3,98.9
C1-P2-C4,96.2
C3-P2-C4,101.2
P2-C4-C5,113.5
C4-C5-Br6,112.3
C4-C5-N7,110.3
Br6-C5-N7,107.2
C5-N7-O8,117.7
C5-N7-O9,116.2
O8-N7-O9,126.0

### O/N=C(\F)Cc1ccc(Cl)cc1

bond,length (Å)
O1-N2,1.396
N2=C3,1.266
C3-F4,1.332
C3-C5,1.488
C5-C6,1.510
C6:C7,1.392
C7:C8,1.390
C8:C9,1.387
C9-Cl10,1.731
C9:C11,1.389
C11:C12,1.389
C12:C6,1.394
O1-H13,0.959
C5-H14,1.087
C5-H15,1.091
C7-H16,1.082
C8-H17,1.080
C11-H18,1.080
C12-H19,1.082

angle,value (degrees)
O1-N2-C3,111.8
N2-C3-F4,122.5
N2-C3-C5,122.7
F4-C3-C5,114.8
C3-C5-C6,111.4
C5-C6-C7,120.9
C5-C6-C12,120.1
C7-C6-C12,119.0
C6-C7-C8,120.9
C7-C8-C9,119.1
C8-C9-Cl10,119.4
C8-C9-C11,121.1
Cl10-C9-C11,119.5
C9-C11-C12,119.1

### NC[C@](F)(C(=O)c1ccccn1)c1ccc(C(=O)O)cn1

bond,length (Å)
N1-C2,1.446
C2-C3,1.532
C3-F4,1.393
C3-C5,1.540
C5=O6,1.210
C5-C7,1.498
C7:C8,1.392
C8:C9,1.387
C9:C10,1.389
C10:C11,1.391
C11:N12,1.332
C3-C13,1.504
C13:C14,1.392
C14:C15,1.383
C15:C16,1.394
C16-C17,1.480
C17=O18,1.204
C17-O19,1.349
C16:C20,1.392
C20:N21,1.332
N12:C7,1.335
N21:C13,1.335
N1-H22,1.010
N1-H23,1.011
C2-H24,1.091
C2-H25,1.089
C8-H26,1.079
C9-H27,1.080
C10-H28,1.080
C11-H29,1.082
C14-H30,1.079
C15-H31,1.080
O19-H32,0.965
C20-H33,1.081

angle,value (degrees)
N1-C2-C3,115.9
C2-C3-F4,107.6
C2-C3-C5,111.7
C2-C3-C13,110.0
F4-C3-C5,107.2
F4-C3-C13,109.6
C5-C3-C13,110.7
C3-C5-O6,121.0
C3-C5-C7,118.2
O6-C5-C7,120.8
C5-C7-C8,118.8
C5-C7-N12,117.4
C8-C7-N12,123.8
C7-C8-C9,118.2